Bonds broken and formed, calculated (isolated molecules, 298.15 K, bond dissociation enthalpies in kJ/mol, machine-learned potential, ±2 kJ/mol)

C#CC(O)C(=O)OC[N+](=O)[O-] + OO (hydrogen peroxide) -> O=C(OC[N+](=O)[O-])C(O)O + C#CO (hydroxyacetylene): ΔH -213.9 kJ/mol
  broken: C-C in C#CC(O)C(=O)OC[N+](=O)[O-] 435.3, O-O in OO (hydrogen peroxide) 209.5
  formed: C-O in O=C(OC[N+](=O)[O-])C(O)O 346.4, C-O in C#CO (hydroxyacetylene) 512.3

C=Cc1cc(C(F)(F)F)ccn1 + N (ammonia) -> Nc1cc(C(F)(F)F)ccn1 + C=C (ethylene): ΔH 15.6 kJ/mol
  broken: C-C in C=Cc1cc(C(F)(F)F)ccn1 474.1, N-H in N (ammonia) 448.6
  formed: C-N in Nc1cc(C(F)(F)F)ccn1 445.0, C-H in C=C (ethylene) 462.1

CC(=O)OOC(=O)CC1CCC1 + S (hydrogen sulfide) -> CC(=O)OOC(=O)CS + C1CCC1 (cyclobutane): ΔH 41.7 kJ/mol
  broken: C-C in CC(=O)OOC(=O)CC1CCC1 369.1, S-H in S (hydrogen sulfide) 380.5
  formed: C-S in CC(=O)OOC(=O)CS 290.3, C-H in C1CCC1 (cyclobutane) 417.6

C=CCC(=O)N=[N+]=[N-] + F (hydrogen fluoride) -> C=CF + CC(=O)N=[N+]=[N-]: ΔH 41.3 kJ/mol
  broken: C-C in C=CCC(=O)N=[N+]=[N-] 398.7, F-H in F (hydrogen fluoride) 570.3
  formed: C-F in C=CF 519.4, C-H in CC(=O)N=[N+]=[N-] 408.3